## Tautomeric equilibria, computed (isolated molecules, 298.15 K, from a machine-learned potential, ±0.3 kcal/mol)

| tautomer A | tautomer B | ΔH (A to B) (kcal/mol) | ΔG (A to B) (kcal/mol) | B at equilibrium (%) |
| --- | --- | --- | --- | --- |
| NC(O)=C(Cl)Cl | NC(=O)C(Cl)Cl | -19.3 | -19.6 | >99 |
| N=C(O)C(Cl)Cl | NC(=O)C(Cl)Cl | -12.4 | -12.9 | >99 |